Computed isomers (gas phase, 298.15 K)

C5H8BrNOS (±0.018 eV):

isomer	ΔH relative to the lowest isomer listed (eV)
CS[C@H]1CC(=O)N(Br)C1	0.636
O=C1C[C@H](Br)CCN1S	0.000

C7H9NO2 (±0.009 eV):

isomer	ΔH relative to the lowest isomer listed (eV)
N#C[C@H]1CCC[C@H]1C(=O)O	0.061
N#C[C@H]1CCC[C@@H]1C(=O)O	0.000

C11H17F3N2O (±0.012 eV):

isomer	ΔH relative to the lowest isomer listed (eV)
C=C[C@]12C[C@H]1[C@@H](CN)[C@@](NC)(OC(F)(F)F)C2	0.039
C=C[C@]12C[C@H]1[C@@H](CN)[C@](NC)(OC(F)(F)F)C2	0.027
C=C[C@]12C[C@H]1[C@H](CN)[C@](NC)(OC(F)(F)F)C2	0.000

C13H14FN3O (±0.012 eV):

isomer	ΔH relative to the lowest isomer listed (eV)
O[C@H]([C@@H]1CCCc2ccccc21)n1cnc(F)n1	0.014
O[C@H]([C@H]1CCCc2ccccc21)n1cnc(F)n1	0.000

C9H11N3O5 (±0.012 eV):

isomer	ΔH relative to the lowest isomer listed (eV)
O=C(O)[C@H]1C[C@H]([C@@H](O)[N@]2C[C@H]2O)c2onnc21	0.042
O=C(O)[C@H]1C[C@H]([C@@H](O)[N@]2C[C@@H]2O)c2onnc21	0.040
O=C(O)[C@H]1C[C@H]([C@H](O)[N@@]2C[C@H]2O)c2onnc21	0.028
O=C(O)[C@H]1C[C@H]([C@H](O)[N@]2C[C@H]2O)c2onnc21	0.000

C14H16N6S (±0.04 eV):

isomer	ΔH relative to the lowest isomer listed (eV)
Cc1cnc2n[nH]cc2c1NCc1[nH]nc2c1SCCC2	0.240
C(=N/c1ncnc2cncnc12)/[C@H]1CN[C@@H]2SCC[C@@H]2C1	0.000